Electron affinities of radicals, calculated (isolated molecules, 298.15 K, from a machine-learned potential, ±0.019 eV)

radical: anion, electron affinity (eV)
- [N-]=[N+]=CC=C[CH]C(N)=O: [N-]=[N+]=CC=C[CH-]C(N)=O, 1.513
- [O]CCC=CF: [O-]CCC=CF, 2.114
- [S]C=CCC1CC1: [S-]C=CCC1CC1, 2.188
- [SiH3]C=CC[S]: [SiH3]C=CC[S-], 2.314
- [S]CC=CCCl: [S-]CC=CCCl, 2.360
- [N-]=[N+]=CC=CC[O]: [N-]=[N+]=CC=CC[O-], 2.364
- [N-]=[N+]=CC=CCC([NH])=O: [N-]=[N+]=CC=CCC([NH-])=O, 3.140